Tautomers (computed, isolated molecules, 298.15 K, machine-learned potential, ±1.5 kJ/mol)

{"tautomer_a": "C=C(O)N(C)C", "tautomer_b": "CC(=O)N(C)C", "delta_h_a_to_b_kj_per_mol": -99, "delta_g_a_to_b_kj_per_mol": -104, "b_at_equilibrium": ">99"}
{"tautomer_a": "C=C(O)N=C(O)CCl", "tautomer_b": "CC(=O)NC(=O)CCl", "delta_h_a_to_b_kj_per_mol": -130, "delta_g_a_to_b_kj_per_mol": -132, "b_at_equilibrium": ">99"}
{"tautomer_a": "C=C(O)NC(O)=CCl", "tautomer_b": "CC(=O)NC(=O)CCl", "delta_h_a_to_b_kj_per_mol": -176, "delta_g_a_to_b_kj_per_mol": -177, "b_at_equilibrium": ">99"}
{"tautomer_a": "CC(=O)NC(O)=CCl", "tautomer_b": "CC(=O)NC(=O)CCl", "delta_h_a_to_b_kj_per_mol": -61, "delta_g_a_to_b_kj_per_mol": -61, "b_at_equilibrium": ">99"}
{"tautomer_a": "CC(O)=NC(=O)CCl", "tautomer_b": "CC(=O)NC(=O)CCl", "delta_h_a_to_b_kj_per_mol": -37, "delta_g_a_to_b_kj_per_mol": -38, "b_at_equilibrium": ">99"}